# Reaction thermochemistry, calculated (gas phase, 298.15 K, ±1.7 to 5 kJ/mol)

| reaction | type | ΔH (kJ/mol) | Gibbs energy of reaction (kJ/mol) | log10 K |
| --- | --- | --- | --- | --- |
| CP(C)C[Si](C)(C)C1CCC1S(=O)(=O)c1ccc[nH]1 + chlorine, ClCl ⇌ CP(C)C[Si](C)(C)C1CCC1S(=O)(=O)c1[nH]ccc1Cl + hydrogen chloride, Cl | chlorination of the aromatic ring | -104.3 | -102.4 | 17.9 |
| CP(C)C[Si](C)(C)C1CCC1S(=O)(=O)c1ccc[nH]1 + nitric acid, O[N+](=O)[O-] ⇌ CP(C)C[Si](C)(C)C1CCC1S(=O)(=O)c1cc([N+](=O)[O-])c[nH]1 + water, O | nitration of the aromatic ring with nitric acid | -130.1 | -121.1 | 21.2 |
| CP(C)C[Si](C)(C)C1CCC1S(=O)(=O)c1ccc[nH]1 + chlorine, ClCl ⇌ CP(CCl)C[Si](C)(C)C1CCC1S(=O)(=O)c1ccc[nH]1 + hydrogen chloride, Cl | chlorination of a saturated carbon | -116.5 | -113.8 | 19.9 |
| CP(C)C[Si](C)(C)C1CCC1S(=O)(=O)c1ccc[nH]1 + chlorine, ClCl ⇌ CP(C)C[Si](C)(C)C1CCC1S(=O)(=O)c1ccc(Cl)[nH]1 + hydrogen chloride, Cl | chlorination of the aromatic ring | -114.0 | -110.4 | 19.3 |
| CP(C)C[Si](C)(C)C1CCC1S(=O)(=O)c1ccc[nH]1 + hydrogen, [H][H] ⇌ CCC(CS(=O)(=O)c1ccc[nH]1)[Si](C)(C)CP(C)C | opening of the four-membered ring with hydrogen | -122.3 | -89.2 | 15.6 |
| CP(C)C[Si](C)(C)C1CCC1S(=O)(=O)c1ccc[nH]1 + chlorine, ClCl ⇌ CP(C)C[Si](C)(C)C1(Cl)CCC1S(=O)(=O)c1ccc[nH]1 + hydrogen chloride, Cl | chlorination of a saturated carbon | -127.3 | -121.0 | 21.2 |
| CP(C)C[Si](C)(C)C1CCC1S(=O)(=O)c1ccc[nH]1 + nitric acid, O[N+](=O)[O-] ⇌ CP(C)C[Si](C)(C)C1CCC1S(=O)(=O)c1[nH]ccc1[N+](=O)[O-] + water, O | nitration of the aromatic ring with nitric acid | -118.3 | -108.9 | 19.1 |
| CP(C)C[Si](C)(C)C1CCC1S(=O)(=O)c1ccc[nH]1 + hydrogen, [H][H] ⇌ CP(C)C[Si](C)(C)CCCCS(=O)(=O)c1ccc[nH]1 | opening of the four-membered ring with hydrogen | -127.6 | -96.8 | 17.0 |
| c1csc(-c2ccc(-c3ccncc3)o2)c1 + chlorine, ClCl ⇌ Clc1cnccc1-c1ccc(-c2cccs2)o1 + hydrogen chloride, Cl | chlorination of the aromatic ring | -113.8 | -109.9 | 19.3 |
| c1csc(-c2ccc(-c3ccncc3)o2)c1 + nitric acid, O[N+](=O)[O-] ⇌ O=[N+]([O-])c1cnccc1-c1ccc(-c2cccs2)o1 + water, O | nitration of the aromatic ring with nitric acid | -97.0 | -89.8 | 15.7 |
| c1csc(-c2ccc(-c3ccncc3)o2)c1 + chlorine, ClCl ⇌ Clc1cc(-c2ccncc2)oc1-c1cccs1 + hydrogen chloride, Cl | chlorination of the aromatic ring | -110.7 | -108.2 | 18.9 |
| c1csc(-c2ccc(-c3ccncc3)o2)c1 + nitric acid, O[N+](=O)[O-] ⇌ O=[N+]([O-])c1cc(-c2ccncc2)oc1-c1cccs1 + water, O | nitration of the aromatic ring with nitric acid | -108.9 | -101.2 | 17.7 |
| CC(=O)NC(=O)C=CCO + water, O ⇌ CC(=O)NC(=O)C(O)CCO | addition of water to the C=C bond | -55.0 | -4.6 | 0.8 |
| CC(=O)NC(=O)C=CCO + water, O ⇌ CC(=O)NC(=O)CC(O)CO | addition of water to the C=C bond | -57.6 | -6.9 | 1.2 |
| CC(=O)NC(=O)C=CCO + hydrogen bromide, Br ⇌ CC(=O)NC(=O)C(Br)CCO | addition of hydrogen bromide to the C=C bond | -59.4 | -13.1 | 2.3 |
| CC(=O)NC(=O)C=CCO ⇌ CC(=O)NC(=O)C=CC=O + hydrogen, [H][H] | loss of hydrogen from the alcohol | 77.5 | 40.4 | -7.1 |
| CC(=O)NC(=O)C=CCO + methane, C ⇌ CC=CC(=O)NC(C)=O + methanol, CO | exchange of groups with methane | 23.5 | 11.6 | -2.0 |
| CC(=O)NC(=O)C=CCO + water, O ⇌ acetic acid, CC(=O)O + NC(=O)C=CCO | hydrolysis of the C(=O)-N bond | -11.2 | -17.8 | 3.1 |
| CC(=O)NC(=O)C=CCO + bromine, BrBr ⇌ CC(=O)NC(=O)C(Br)C(Br)CO | addition of bromine to the C=C bond | -99.3 | -50.1 | 8.8 |
| CC(=O)NC(=O)C=CCO + hydrogen chloride, Cl ⇌ CC(=O)NC(=O)CC(Cl)CO | addition of hydrogen chloride to the C=C bond | -67.5 | -17.5 | 3.1 |
| CC(=O)NC1CCCCC1O ⇌ CC(=O)NC1=CCCCC1 + water, O | loss of water | 49.7 | -0.8 | 0.1 |
| CC(=O)NC1CCCCC1O + chlorine, ClCl ⇌ CC(=O)NC1CC(Cl)CCC1O + hydrogen chloride, Cl | chlorination of a saturated carbon | -122.3 | -121.0 | 21.2 |
| CC(=O)NC1CCCCC1O + water, O ⇌ acetic acid, CC(=O)O + NC1CCCCC1O | hydrolysis of the C(=O)-N bond | 21.6 | 16.1 | -2.8 |
| CC(=O)NC1CCCCC1O + methane, C ⇌ ethane, CC + O=CNC1CCCCC1O | exchange of groups with methane | 38.5 | 37.7 | -6.6 |
| CC(=O)NC1CCCCC1O ⇌ CC(=O)NC1C=CCCC1 + water, O | loss of water | 54.3 | 3.5 | -0.6 |
| CC(=O)NC1CCCCC1O ⇌ CC(=O)NC1CCCCC1=O + hydrogen, [H][H] | loss of hydrogen from the alcohol | 62.8 | 24.3 | -4.2 |
| CC(=O)NC1CCCCC1O + chlorine, ClCl ⇌ CC(=O)NC1C(O)CCCC1Cl + hydrogen chloride, Cl | chlorination of a saturated carbon | -129.2 | -124.6 | 21.8 |
| NC(=O)C(N)C(=O)NCOc1ccccc1 + chlorine, ClCl ⇌ NC(=O)C(N)(Cl)C(=O)NCOc1ccccc1 + hydrogen chloride, Cl | chlorination of a saturated carbon | -106.9 | -106.0 | 18.6 |
| NC(=O)C(N)C(=O)NCOc1ccccc1 + chlorine, ClCl ⇌ NC(=O)C(N)C(=O)NC(Cl)Oc1ccccc1 + hydrogen chloride, Cl | chlorination of a saturated carbon | -122.7 | -122.5 | 21.5 |
| NC(=O)C(N)C(=O)NCOc1ccccc1 + water, O ⇌ ammonia, N + NC(C(=O)O)C(=O)NCOc1ccccc1 | hydrolysis of the C(=O)-N bond | 15.9 | 15.9 | -2.8 |
| NC(=O)C(N)C(=O)NCOc1ccccc1 + chlorine, ClCl ⇌ NC(=O)C(N)C(=O)NCOc1ccc(Cl)cc1 + hydrogen chloride, Cl | chlorination of the aromatic ring | -123.0 | -121.0 | 21.2 |
| NC(=O)C(N)C(=O)NCOc1ccccc1 + chlorine, ClCl ⇌ NC(=O)C(N)C(=O)NCOc1ccccc1Cl + hydrogen chloride, Cl | chlorination of the aromatic ring | -115.2 | -113.0 | 19.8 |
| NC(=O)C(N)C(=O)NCOc1ccccc1 + methane, C ⇌ CC(N)C(N)=O + O=CNCOc1ccccc1 | exchange of groups with methane | 62.8 | 45.4 | -8.0 |
| NC(=O)C(N)C(=O)NCOc1ccccc1 + nitric acid, O[N+](=O)[O-] ⇌ NC(=O)C(N)C(=O)NCOc1ccccc1[N+](=O)[O-] + water, O | nitration of the aromatic ring with nitric acid | -110.7 | -103.4 | 18.1 |
| NC(=O)C(N)C(=O)NCOc1ccccc1 + water, O ⇌ NC(=O)C(N)C(=O)O + NCOc1ccccc1 | hydrolysis of the C(=O)-N bond | 26.3 | 15.4 | -2.7 |
| N=C(S)CCN + hydrogen, [H][H] ⇌ NCCC(N)S | hydrogenation of the C=N bond | -78.1 | -43.0 | 7.5 |
| N=C(S)CCN + chlorine, ClCl ⇌ N=C(S)C(Cl)CN + hydrogen chloride, Cl | chlorination of a saturated carbon | -121.1 | -118.9 | 20.8 |
| N=C(S)CCN + chlorine, ClCl ⇌ N=C(S)CC(N)Cl + hydrogen chloride, Cl | chlorination of a saturated carbon | -144.2 | -142.2 | 24.9 |
| N=C(S)CCN + methane, C ⇌ CCC(=N)S + methylamine, CN | exchange of groups with methane | 24.3 | 13.2 | -2.3 |
| N=C(S)CCN + methane, C ⇌ CC(=N)S + ethylamine, CCN | exchange of groups with methane | 14.4 | 3.1 | -0.5 |
| N#Cn1nnnc1F + water, O ⇌ NC(=O)n1nnnc1F | addition of water to the C≡N bond | -173.1 | -125.8 | 22.0 |
| CCc1ccc2cc(C(=O)OC)oc2c1 + chlorine, ClCl ⇌ CCc1ccc2cc(C(=O)OCCl)oc2c1 + hydrogen chloride, Cl | chlorination of a saturated carbon | -116.6 | -112.3 | 19.7 |
| CCc1ccc2cc(C(=O)OC)oc2c1 + nitric acid, O[N+](=O)[O-] ⇌ CCc1cc([N+](=O)[O-])c2cc(C(=O)OC)oc2c1 + water, O | nitration of the aromatic ring with nitric acid | -125.1 | -118.9 | 20.8 |
| CCc1ccc2cc(C(=O)OC)oc2c1 + water, O ⇌ CCc1ccc2cc(C(=O)O)oc2c1 + methanol, CO | hydrolysis of the C(=O)-O bond | 21.5 | 16.5 | -2.9 |
| CCc1ccc2cc(C(=O)OC)oc2c1 + chlorine, ClCl ⇌ CCc1ccc2c(Cl)c(C(=O)OC)oc2c1 + hydrogen chloride, Cl | chlorination of the aromatic ring | -104.9 | -102.9 | 18.0 |
| CCc1ccc2cc(C(=O)OC)oc2c1 + methane, C ⇌ ethane, CC + COC(=O)c1cc2ccc(C)cc2o1 | exchange of groups with methane | 11.3 | 5.5 | -1.0 |
| CCc1ccc2cc(C(=O)OC)oc2c1 + nitric acid, O[N+](=O)[O-] ⇌ CCc1ccc2cc(C(=O)OC)oc2c1[N+](=O)[O-] + water, O | nitration of the aromatic ring with nitric acid | -99.5 | -92.2 | 16.1 |
| CCc1ccc2cc(C(=O)OC)oc2c1 + chlorine, ClCl ⇌ CCc1cc2oc(C(=O)OC)cc2cc1Cl + hydrogen chloride, Cl | chlorination of the aromatic ring | -121.2 | -117.4 | 20.6 |
| CCc1ccc2cc(C(=O)OC)oc2c1 + chlorine, ClCl ⇌ COC(=O)c1cc2ccc(CCCl)cc2o1 + hydrogen chloride, Cl | chlorination of a saturated carbon | -119.8 | -117.1 | 20.5 |
| CC(=O)OCC=CCC#N + hydrogen chloride, Cl ⇌ CC(=O)OCC(Cl)CCC#N | addition of hydrogen chloride to the C=C bond | -65.9 | -20.1 | 3.5 |
| CC(=O)OCC=CCC#N + water, O ⇌ CC(=O)OCC=CCC(N)=O | addition of water to the C≡N bond | -84.4 | -33.6 | 5.9 |
| CC(=O)OCC=CCC#N + water, O ⇌ CC(=O)OCC(O)CCC#N | addition of water to the C=C bond | -54.6 | -5.0 | 0.9 |
| CC(=O)OCC=CCC#N + water, O ⇌ CC(=O)OCCC(O)CC#N | addition of water to the C=C bond | -53.7 | -5.8 | 1.0 |
| CC(=O)OCC=CCC#N + hydrogen chloride, Cl ⇌ CC(=O)OCCC(Cl)CC#N | addition of hydrogen chloride to the C=C bond | -69.2 | -19.3 | 3.4 |
| CC(=O)OCC=CCC#N + methane, C ⇌ acetonitrile, CC#N + CC=CCOC(C)=O | exchange of groups with methane | 2.9 | -3.9 | 0.7 |
| CC(=O)OCC=CCC#N + hydrogen bromide, Br ⇌ CC(=O)OCC(Br)CCC#N | addition of hydrogen bromide to the C=C bond | -76.2 | -29.6 | 5.2 |
| CC(=O)OCC=CCC#N + chlorine, ClCl ⇌ CC(=O)OCC=CC(Cl)C#N + hydrogen chloride, Cl | chlorination of a saturated carbon | -96.1 | -94.0 | 16.5 |
| C=CC(Cc1ccccc1)N=C=O + hydrogen bromide, Br ⇌ O=C=NC(CCBr)Cc1ccccc1 | addition of hydrogen bromide to the C=C bond | -78.2 | -31.2 | 5.5 |
| C=CC(Cc1ccccc1)N=C=O + hydrogen chloride, Cl ⇌ O=C=NC(CCCl)Cc1ccccc1 | addition of hydrogen chloride to the C=C bond | -63.2 | -18.2 | 3.2 |
| C=CC(Cc1ccccc1)N=C=O + methane, C ⇌ C=CC(C)N=C=O + toluene, Cc1ccccc1 | exchange of groups with methane | 16.1 | 3.1 | -0.5 |
| C=CC(Cc1ccccc1)N=C=O + chlorine, ClCl ⇌ C=CC(Cl)(Cc1ccccc1)N=C=O + hydrogen chloride, Cl | chlorination of a saturated carbon | -125.3 | -120.0 | 21.0 |
| C=CC(Cc1ccccc1)N=C=O + nitric acid, O[N+](=O)[O-] ⇌ C=CC(Cc1ccccc1[N+](=O)[O-])N=C=O + water, O | nitration of the aromatic ring with nitric acid | -117.2 | -108.8 | 19.1 |
| C=CC(Cc1ccccc1)N=C=O + nitric acid, O[N+](=O)[O-] ⇌ C=CC(Cc1ccc([N+](=O)[O-])cc1)N=C=O + water, O | nitration of the aromatic ring with nitric acid | -126.5 | -119.6 | 21.0 |
| C=CC(Cc1ccccc1)N=C=O + chlorine, ClCl ⇌ C=CC(Cc1ccc(Cl)cc1)N=C=O + hydrogen chloride, Cl | chlorination of the aromatic ring | -122.2 | -119.4 | 20.9 |
| C=CC(Cc1ccccc1)N=C=O + hydrogen, [H][H] ⇌ CCC(Cc1ccccc1)N=C=O | hydrogenation of the C=C bond | -128.4 | -90.3 | 15.8 |
| OCCC(O)CF ⇌ O=CCC(O)CF + hydrogen, [H][H] | loss of hydrogen from the alcohol | 74.0 | 37.2 | -6.5 |
| OCCC(O)CF ⇌ O=C(CF)CCO + hydrogen, [H][H] | loss of hydrogen from the alcohol | 70.8 | 32.1 | -5.6 |
| OCCC(O)CF ⇌ C=CC(O)CF + water, O | loss of water | 46.3 | -1.3 | 0.2 |
| OCCC(O)CF + methane, C ⇌ CC(O)CF + ethanol, CCO | exchange of groups with methane | 16.0 | 5.6 | -1.0 |
| OCCC(O)CF + methane, C ⇌ 1-propanol, CCCO + OCCF | exchange of groups with methane | 35.0 | 23.6 | -4.1 |
| OCCC(O)CF + chlorine, ClCl ⇌ OCCC(O)(Cl)CF + hydrogen chloride, Cl | chlorination of a saturated carbon | -144.2 | -139.9 | 24.5 |
| OCCC(O)CF + chlorine, ClCl ⇌ OCC(Cl)C(O)CF + hydrogen chloride, Cl | chlorination of a saturated carbon | -121.1 | -119.4 | 20.9 |
| OCCC(O)CF ⇌ OCC=CCF + water, O | loss of water | 58.7 | 8.1 | -1.4 |
| N#CC=S + methane, C ⇌ hydrogen cyanide, C#N + CC=S | exchange of groups with methane | 6.1 | 4.1 | -0.7 |
| N#CC=S + water, O ⇌ NC(=O)C=S | addition of water to the C≡N bond | -95.5 | -49.4 | 8.7 |
| N#CC=S + methane, C ⇌ C=S + acetonitrile, CC#N | exchange of groups with methane | -3.3 | -5.2 | 0.9 |